Geometry (computed, gas phase, Å, at the energy minimum)

35
C15H12N6OS
H -0.3172 0.9822 2.7334
C 1.6529 -0.5260 -0.3694
C -2.7517 -0.6765 -0.9549
H 1.3998 -3.4669 -3.7232
H 0.1591 -0.4098 1.0165
C 0.5975 1.5177 2.5126
O 2.7629 -0.2288 -0.7460
H 0.6252 4.2089 4.8783
C 2.6048 1.8319 1.2438
H -1.3273 2.5256 -2.2996
C 2.8442 2.9357 2.0472
H 3.7373 3.5244 1.8849
H -0.4863 -3.5947 -0.0935
C -2.5051 -2.8032 -0.1990
N -3.0742 1.5514 -1.7586
C -3.5683 0.4327 -1.2894
C 1.4713 -2.1884 -2.0881
H 2.5303 -1.9962 -2.1530
S -0.1303 3.1571 4.5478
H -4.6403 0.3560 -1.1526
N 2.0508 3.3572 3.0375
H -0.2312 -3.1679 -2.9031
C -0.5161 -1.5930 -0.8184
C 0.8319 -2.9850 -2.9446
C 0.9481 2.6421 3.2519
C -1.0986 -2.7403 -0.3445
N 0.8789 -1.4972 -1.0172
C -1.7211 1.5975 -1.9089
H 3.2911 1.5479 0.4662
C 1.4389 1.1030 1.4835
N -0.8541 0.6546 -1.6348
N -3.3232 -1.8158 -0.4847
N 1.0476 -0.0188 0.7556
H -2.9576 -3.7127 0.1753
C -1.3701 -0.5045 -1.1510
SMILES: C=CN(C(=O)Nc1ccnc(S)c1)c1ccnc2cncnc12